**Calculated conformers (isolated molecules, atoms numbered as in the SMILES, hydrogens last, machine-learned potential, ±0.1 kcal/mol)**

C=CCC(=S)NC(C)=O

conformer: shape, ΔE (kcal/mol)
1: C1-C2-C3-C4 -107°; C2-C3-C4-S5 105°; C3-C4-N6-C7 -8°; C4-N6-C7-C8 -176°, 0.00
2: C1-C2-C3-C4 104°; C2-C3-C4-S5 -106°; C3-C4-N6-C7 9°; C4-N6-C7-C8 178°, 0.01
3: C1-C2-C3-C4 -119°; C2-C3-C4-S5 -96°; C3-C4-N6-C7 10°; C4-N6-C7-C8 -179°, 0.02
4: C1-C2-C3-C4 -126°; C2-C3-C4-S5 1°; C3-C4-N6-C7 -1°; C4-N6-C7-C8 179°, 0.44

C=CCC(=S)Oc1ccccc1

1: C1-C2-C3-C4 117°; C2-C3-C4-S5 -113°; C3-C4-O6-C7 -177°; C4-O6-C7-C8 -91°, 0.00
2: C1-C2-C3-C4 112°; C2-C3-C4-S5 94°; C3-C4-O6-C7 176°; C4-O6-C7-C8 -88°, 0.12
3: C1-C2-C3-C4 -11°; C2-C3-C4-S5 97°; C3-C4-O6-C7 176°; C4-O6-C7-C8 -94°, 0.87
4: C1-C2-C3-C4 123°; C2-C3-C4-S5 91°; C3-C4-O6-C7 -11°; C4-O6-C7-C8 105°, 4.70
5: C1-C2-C3-C4 -10°; C2-C3-C4-S5 98°; C3-C4-O6-C7 -14°; C4-O6-C7-C8 106°, 5.06